Conformers, computed (isolated molecules, atoms numbered as in the SMILES, hydrogens last, from a machine-learned potential, ±0.4 kJ/mol):

**NC[C@@]12NCC[C@H]1CCN2**

| conformer | shape | ΔE (kJ/mol) |
| --- | --- | --- |
| 1 | H11-N1-C2-C3 179°; N1-C2-C3-N4 70° | 0.00 |
| 2 | H11-N1-C2-C3 -73°; N1-C2-C3-N4 68° | 7.23 |
| 3 | H11-N1-C2-C3 179°; N1-C2-C3-N4 170° | 15.58 |
| 4 | H11-N1-C2-C3 79°; N1-C2-C3-N4 62° | 17.96 |
| 5 | H11-N1-C2-C3 -70°; N1-C2-C3-N4 -55° | 23.69 |

**NC[C@@]12NCC[C@@H]1CCN2**

| conformer | shape | ΔE (kJ/mol) |
| --- | --- | --- |
| 1 | H11-N1-C2-C3 -58°; N1-C2-C3-N4 -176° | 0.00 |
| 2 | H11-N1-C2-C3 -179°; N1-C2-C3-N4 57° | 0.94 |
| 3 | H11-N1-C2-C3 70°; N1-C2-C3-N4 -179° | 2.00 |
| 4 | H11-N1-C2-C3 -74°; N1-C2-C3-N4 -59° | 7.92 |
| 5 | H11-N1-C2-C3 75°; N1-C2-C3-N4 62° | 12.36 |

**Cc1ccc(Cc2ccccc2)cn1**

| conformer | shape | ΔE (kJ/mol) |
| --- | --- | --- |
| 1 | C4-C5-C6-C7 57°; C5-C6-C7-C8 -114° | 0.00 |
| 2 | C4-C5-C6-C7 45°; C5-C6-C7-C8 -112° | 0.30 |
| 3 | C4-C5-C6-C7 89°; C5-C6-C7-C8 91° | 3.49 |
| 4 | C4-C5-C6-C7 -148°; C5-C6-C7-C8 69° | 3.54 |